Bond dissociation enthalpies (computed, gas phase, 298.15 K, from a machine-learned potential, ±0.5 kcal/mol)

**OC1CCC(Cl)CC1**

bond: radicals formed | bond dissociation enthalpy (kcal/mol)
C-O: [OH] + ClC1CC[CH]CC1 | 96.0
C-Cl: OC1CC[CH]CC1 + [Cl] | 86.2
O-H: [O]C1CCC(Cl)CC1 + [H] | 105.9
C-H: O[C]1CCC(Cl)CC1 + [H] | 94.4
C-H: OC1[CH]CC(Cl)CC1 + [H] | 100.2
C-H: OC1C[CH]C(Cl)CC1 + [H] | 98.4
C-H: OC1CC[C](Cl)CC1 + [H] | 96.9

**CC(C)(C)C1CCCC(C(=O)O)C1**

C-C: [CH3] + C[C](C)C1CCCC(C(=O)O)C1 | 85.6
C-C: C[C](C)C + O=C(O)C1C[CH]CCC1 | 83.4
C-C: CC(C)(C)C1C[CH]CCC1 + O=[C]O | 92.2
C-O: CC(C)(C)C1CCCC([C]=O)C1 + [OH] | 109.1
C-H: [CH2]C(C)(C)C1CCCC(C(=O)O)C1 + [H] | 101.6
C-H: CC(C)(C)[C]1CCCC(C(=O)O)C1 + [H] | 97.4
C-H: CC(C)(C)C1[CH]CCC(C(=O)O)C1 + [H] | 98.7
C-H: CC(C)(C)C1C[CH]CC(C(=O)O)C1 + [H] | 99.0
C-H: CC(C)(C)C1CC[CH]C(C(=O)O)C1 + [H] | 99.8
C-H: CC(C)(C)C1CCC[C](C(=O)O)C1 + [H] | 90.4
O-H: CC(C)(C)C1CCCC(C([O])=O)C1 + [H] | 108.9
C-H: CC(C)(C)C1[CH]C(C(=O)O)CCC1 + [H] | 99.2

**CC(C)[SiH2]CC1CO1**

C-C: [CH3] + C[CH][SiH2]CC1CO1 | 84.7
C-Si: C[CH]C + [SiH2]CC1CO1 | 84.1
C-Si: CC(C)[SiH2] + [CH2]C1CO1 | 86.2
C-C: [CH2][SiH2]C(C)C + [CH]1CO1 | 94.3
C-H: [CH2]C(C)[SiH2]CC1CO1 + [H] | 99.6
C-H: C[C](C)[SiH2]CC1CO1 + [H] | 93.5
Si-H: CC(C)[SiH]CC1CO1 + [H] | 93.2
C-H: CC(C)[SiH2][CH]C1CO1 + [H] | 95.3
C-H: CC(C)[SiH2]C[C]1CO1 + [H] | 101.5
C-H: CC(C)[SiH2]CC1[CH]O1 + [H] | 103.7

**O=CCC(=O)OCc1ccc([N+](=O)[O-])cc1**

C-C: [CH]=O + [CH2]C(=O)OCc1ccc([N+](=O)[O-])cc1 | 77.6
C-C: [CH2]C=O + O=[C]OCc1ccc([N+](=O)[O-])cc1 | 84.9
C-O: O=[C]CC=O + [O]Cc1ccc([N+](=O)[O-])cc1 | 100.0
C-O: [O]C(=O)CC=O + [CH2]c1ccc([N+](=O)[O-])cc1 | 76.9
C-C: [CH2]OC(=O)CC=O + O=[N+]([O-])c1cc[c]cc1 | 102.5
C-H: O=[C]CC(=O)OCc1ccc([N+](=O)[O-])cc1 + [H] | 89.8
C-H: O=C[CH]C(=O)OCc1ccc([N+](=O)[O-])cc1 + [H] | 91.0
C-H: O=CCC(=O)O[CH]c1ccc([N+](=O)[O-])cc1 + [H] | 85.6
C-H: O=CCC(=O)OCc1[c]cc([N+](=O)[O-])cc1 + [H] | 113.8
C-H: O=CCC(=O)OCc1c[c]c([N+](=O)[O-])cc1 + [H] | 115.5
C-N: O=CCC(=O)OCc1cc[c]cc1 + O=[N+][O-] | 73.1

**CNc1ncccc1F**

C-N: [CH3] + [NH]c1ncccc1F | 78.1
C-N: C[NH] + Fc1[c]nccc1 | 102.7
C-F: CNc1[c]cccn1 + [F] | 125.2
C-H: [CH2]Nc1ncccc1F + [H] | 91.9
N-H: C[N]c1ncccc1F + [H] | 94.0
C-H: CNc1n[c]ccc1F + [H] | 108.5
C-H: CNc1nc[c]cc1F + [H] | 114.4
C-H: CNc1ncc[c]c1F + [H] | 114.6

**C=CC(C)O**

C-C: [CH]=C + C[CH]O | 97.1
C-C: C=C[CH]O + [CH3] | 71.8
C-O: C=C[CH]C + [OH] | 80.9
C-H: [CH]=CC(C)O + [H] | 111.1
C-H: C=[C]C(C)O + [H] | 109.3
C-H: C=C[C](C)O + [H] | 78.5
C-H: [CH2]C(O)C=C + [H] | 102.9
O-H: C=CC(C)[O] + [H] | 106.8